**Computed conformers (isolated molecules, atoms numbered as in the SMILES, hydrogens last, machine-learned potential, ±0.4 kJ/mol)**

COC(CCl)(Cc1ccc(C)cc1)OC:

conformer	shape	energy above the lowest (kJ/mol)
1	C1-O2-C3-C4 -178°; O2-C3-C4-Cl5 65°; O2-C3-C6-C7 -170°; C3-C6-C7-C8 105°; O2-C3-O14-C15 58°	0.0
2	C1-O2-C3-C4 53°; O2-C3-C4-Cl5 53°; O2-C3-C6-C7 57°; C3-C6-C7-C8 114°; O2-C3-O14-C15 -52°	5.2
3	C1-O2-C3-C4 -177°; O2-C3-C4-Cl5 -161°; O2-C3-C6-C7 -167°; C3-C6-C7-C8 -75°; O2-C3-O14-C15 58°	6.4
4	C1-O2-C3-C4 180°; O2-C3-C4-Cl5 -46°; O2-C3-C6-C7 -65°; C3-C6-C7-C8 -123°; O2-C3-O14-C15 56°	12.0

COC(CCl)(Cc1ccccc1)OC:

conformer	shape	energy above the lowest (kJ/mol)
1	C1-O2-C3-C4 52°; O2-C3-C4-Cl5 55°; O2-C3-C6-C7 -173°; C3-C6-C7-C8 -67°; O2-C3-O13-C14 -54°	0.0
2	C1-O2-C3-C4 178°; O2-C3-C4-Cl5 -64°; O2-C3-C6-C7 169°; C3-C6-C7-C8 73°; O2-C3-O13-C14 -56°	4.6
3	C1-O2-C3-C4 178°; O2-C3-C4-Cl5 162°; O2-C3-C6-C7 168°; C3-C6-C7-C8 -106°; O2-C3-O13-C14 -59°	10.9
4	C1-O2-C3-C4 180°; O2-C3-C4-Cl5 -46°; O2-C3-C6-C7 -65°; C3-C6-C7-C8 -122°; O2-C3-O13-C14 57°	16.8
5	C1-O2-C3-C4 80°; O2-C3-C4-Cl5 174°; O2-C3-C6-C7 -59°; C3-C6-C7-C8 -101°; O2-C3-O13-C14 95°	20.5

COC(CCl)(OC)C(=O)O:

conformer	shape	energy above the lowest (kJ/mol)
1	C1-O2-C3-C4 -174°; O2-C3-C4-Cl5 -176°; O2-C3-O6-C7 64°; O2-C3-C8-O9 -65°; C3-C8-O10-H19 -180°	0.0
2	C1-O2-C3-C4 53°; O2-C3-C4-Cl5 56°; O2-C3-O6-C7 -60°; O2-C3-C8-O9 9°; C3-C8-O10-H19 -179°	0.9
3	C1-O2-C3-C4 -53°; O2-C3-C4-Cl5 -171°; O2-C3-O6-C7 66°; O2-C3-C8-O9 -78°; C3-C8-O10-H19 6°; hydrogen bond O10-H···O6 1.90 Å	3.3
4	C1-O2-C3-C4 -54°; O2-C3-C4-Cl5 -50°; O2-C3-O6-C7 -52°; O2-C3-C8-O9 14°; C3-C8-O10-H19 -177°	10.5
5	C1-O2-C3-C4 172°; O2-C3-C4-Cl5 67°; O2-C3-O6-C7 61°; O2-C3-C8-O9 179°; C3-C8-O10-H19 -176°	11.1

COC(CCl)(OC)P(C)C:

conformer	shape	energy above the lowest (kJ/mol)
1	C1-O2-C3-C4 -171°; O2-C3-C4-Cl5 173°; O2-C3-O6-C7 -61°; O2-C3-P8-C9 -167°	0.0
2	C1-O2-C3-C4 173°; O2-C3-C4-Cl5 157°; O2-C3-O6-C7 -54°; O2-C3-P8-C9 -92°	5.7
3	C1-O2-C3-C4 -60°; O2-C3-C4-Cl5 82°; O2-C3-O6-C7 52°; O2-C3-P8-C9 75°	7.1
4	C1-O2-C3-C4 -100°; O2-C3-C4-Cl5 67°; O2-C3-O6-C7 -170°; O2-C3-P8-C9 47°	9.2
5	C1-O2-C3-C4 -176°; O2-C3-C4-Cl5 -64°; O2-C3-O6-C7 -56°; O2-C3-P8-C9 158°	9.7

COC(CCl)(OC)c1ccc(C#N)cc1:

conformer	shape	energy above the lowest (kJ/mol)
1	C1-O2-C3-C4 -178°; O2-C3-C4-Cl5 176°; O2-C3-O6-C7 -63°; O2-C3-C8-C9 41°	0.0
2	C1-O2-C3-C4 -173°; O2-C3-C4-Cl5 -64°; O2-C3-O6-C7 -58°; O2-C3-C8-C9 31°	9.5
3	C1-O2-C3-C4 -64°; O2-C3-C4-Cl5 77°; O2-C3-O6-C7 54°; O2-C3-C8-C9 21°	12.9
4	C1-O2-C3-C4 52°; O2-C3-C4-Cl5 -85°; O2-C3-O6-C7 57°; O2-C3-C8-C9 -9°	23.8

COC(CF)(CC(C)C)OC:

conformer	shape	energy above the lowest (kJ/mol)
1	C1-O2-C3-C4 -50°; O2-C3-C4-F5 -57°; O2-C3-C6-C7 -157°; C3-C6-C7-C8 -63°; O2-C3-O10-C11 51°	0.0
2	C1-O2-C3-C4 51°; O2-C3-C4-F5 46°; O2-C3-C6-C7 -67°; C3-C6-C7-C8 145°; O2-C3-O10-C11 -63°	0.9
3	C1-O2-C3-C4 -59°; O2-C3-C4-F5 72°; O2-C3-C6-C7 77°; C3-C6-C7-C8 -63°; O2-C3-O10-C11 59°	4.8
4	C1-O2-C3-C4 178°; O2-C3-C4-F5 57°; O2-C3-C6-C7 -69°; C3-C6-C7-C8 64°; O2-C3-O10-C11 51°	5.1
5	C1-O2-C3-C4 53°; O2-C3-C4-F5 61°; O2-C3-C6-C7 -175°; C3-C6-C7-C8 -49°; O2-C3-O10-C11 -55°	8.4